# Geometry (computed, gas phase, Å, at the energy minimum)

33
C14H17NO
H 1.3751 3.0805 1.0569
H 0.4738 -0.1984 -3.2680
H -3.0238 -3.0006 -4.5408
C -0.3059 1.3367 0.1191
C 1.4504 1.6614 3.2601
C -1.4147 -1.3942 -0.7409
C -2.2509 -2.2318 -1.4625
H -3.8076 -3.4266 -3.1419
H -0.9995 -1.6863 -4.5592
C -1.1234 -1.6042 -3.4869
N -2.9160 -3.2385 -3.5689
H -3.0123 -2.8079 -0.9521
C -0.2994 1.5471 1.4378
H 1.9483 1.0319 4.0029
C 0.5280 0.7618 2.4130
C -0.2904 -0.7671 -2.7529
C 0.4892 0.2613 -0.5668
H -0.9382 1.9451 -0.5173
H 1.9024 -1.3371 -0.0023
H -0.9180 2.3359 1.8513
H 0.8466 2.3907 3.8044
C -0.4202 -0.6477 -1.3732
H 1.9197 -0.9515 2.3654
H -0.1607 0.2884 3.1237
H 3.2194 2.8684 3.1584
C 1.3070 -0.5326 0.4130
C 1.3085 -0.3206 1.7291
C -2.1160 -2.3463 -2.8490
H 3.0775 1.6984 1.8477
O 1.9979 3.4626 1.6810
H 1.1698 0.7354 -1.2836
H -1.5331 -1.3174 0.3327
C 2.5166 2.4030 2.4698
SMILES: Nc1ccc([C@@H]2C=C[C@@H](CCO)C=C2)cc1

23
C8H10BNO3
H 2.4707 1.9737 -2.9945
H -3.2489 -2.0334 -0.3353
C 0.8970 0.5640 -0.3881
H 3.4062 -1.3339 1.0136
O 2.0951 2.8236 -0.8025
H -3.0676 0.3755 -0.5754
C -1.2712 -0.2845 0.3469
N -3.4190 -1.4635 0.4833
O 1.9637 1.2835 -2.5607
C -0.6404 -1.2671 1.1076
C 0.7459 -1.3387 1.1256
H 1.9301 2.9455 0.1318
C -0.4955 0.6123 -0.3935
O 3.6891 0.2737 -0.1666
H -1.2432 -1.9672 1.6670
C -2.7744 -0.1630 0.3320
C 1.5050 -0.4315 0.3908
H -3.0826 0.4550 1.1781
C 2.9726 -0.5121 0.4191
H -4.4200 -1.3496 0.5612
H 1.2453 -2.1011 1.7111
H -1.0020 1.3568 -0.9978
B 1.7440 1.5820 -1.2537
SMILES: NCc1ccc(C=O)c(B(O)O)c1

18
C6H7N3OS
N -2.0806 0.0591 1.7617
H 2.8562 0.5436 -2.0944
C 0.3271 -1.4218 -1.0692
C 1.9850 0.2092 -1.5495
H -2.8629 -0.0688 2.3728
S -0.3748 -3.0095 -1.3649
C 0.2733 0.5598 0.0776
C 1.4037 1.0309 -0.6065
C -1.4087 1.2214 1.8705
N -0.2548 -0.6432 -0.1506
H 1.7988 2.0134 -0.3935
N -0.3067 1.3841 1.0222
C 1.4472 -1.0495 -1.7984
O -1.6931 2.1208 2.6378
H -1.7669 -0.6392 1.1068
H -1.3522 -2.8697 -0.4655
H 0.1315 2.2766 1.1717
H 1.8779 -1.7173 -2.5286
SMILES: NC(=O)Nc1cccc(S)n1

17
C5H3BF3NO3S
F 1.9150 1.5652 -2.5133
C 0.8097 -1.4905 1.1455
N -1.4760 -2.2359 1.6760
B 0.2866 0.5140 -0.3849
F 3.5511 1.5373 -1.1229
F 1.8960 2.8670 -0.8015
C -1.4227 -1.1784 0.8752
O -0.5438 1.3374 -1.0227
S 0.0421 -2.6994 2.0500
H -3.5901 -1.2149 0.8706
C -2.7389 -0.6570 0.4600
O -2.9088 0.3002 -0.2690
C 2.2335 1.6544 -1.2266
C -0.1241 -0.6907 0.5252
H 1.8826 -1.3975 1.0908
H -1.4772 1.1080 -0.8599
O 1.6649 0.6808 -0.4926
SMILES: O=Cc1nscc1B(O)OC(F)(F)F